Computed positions (Å) and forces (eV/Å, ±0.009), distorted molecules. Atoms in the order of the SMILES, hydrogens last

# COC(CB(O)O)(OC)c1ccc([N+](=O)[O-])cc1

Energy above the relaxed shape: 5.44 eV

C1: at (-2.12, -1.07, -0.78); force (4.58, -1.61, 0.07)
O2: at (-1.66, 0.28, -0.58); force (-0.12, -1.75, -0.08)
C3: at (-0.58, 0.40, 0.32); force (1.96, -1.79, 3.09)
C4: at (-0.41, 1.87, 0.63); force (3.69, 0.20, -2.58)
B5: at (-1.58, 2.87, 0.80); force (2.60, -1.32, 1.87)
O6: at (-2.71, 2.59, 0.22); force (-3.83, -2.71, -3.62)
O7: at (-1.36, 3.86, 1.72); force (-0.98, 0.17, -0.83)
O8: at (-0.73, -0.38, 1.53); force (-4.34, 1.76, 0.80)
C9: at (-2.03, 0.15, 2.32); force (9.89, -2.33, 6.88)
C10: at (0.80, -0.32, -0.12); force (-5.58, 3.01, -4.48)
C11: at (1.53, -1.22, 0.55); force (0.25, 1.31, -0.54)
C12: at (2.66, -1.72, -0.05); force (-0.23, -1.25, 1.87)
C13: at (2.92, -1.65, -1.33); force (-2.63, 4.30, -3.39)
N14: at (4.12, -2.11, -2.01); force (0.02, -3.00, 7.86)
O15: at (4.28, -1.87, -3.11); force (1.13, 1.46, -6.40)
O16: at (4.87, -2.82, -1.27); force (-0.84, 1.05, -1.23)
C17: at (2.04, -0.71, -2.05); force (-0.47, -0.77, 0.40)
C18: at (0.86, -0.07, -1.55); force (8.30, -5.80, 4.60)
H19: at (-2.48, -1.60, 0.06); force (-0.01, 0.04, 1.29)
H20: at (-1.37, -1.81, -1.34); force (-0.50, 1.76, 1.63)
H21: at (-2.81, -1.12, -1.48); force (-3.71, 0.91, -3.02)
H22: at (0.11, 2.23, -0.39); force (-0.88, -0.35, 1.88)
H23: at (0.46, 1.90, 1.34); force (-1.04, 0.32, -0.40)
H24: at (-2.79, 1.68, -0.41); force (1.19, 3.68, 2.84)
H25: at (-2.18, 4.36, 1.72); force (0.04, 0.48, 0.39)
H26: at (-2.74, 0.36, 1.74); force (-6.11, 0.54, -4.56)
H27: at (-1.68, 1.13, 2.76); force (-0.28, -0.86, -0.37)
H28: at (-2.02, -0.59, 3.28); force (-0.84, 1.57, -2.85)
H29: at (1.27, -1.34, 1.54); force (0.04, -0.58, 1.80)
H30: at (3.31, -2.22, 0.55); force (1.88, -1.74, 1.74)
H31: at (2.33, -0.56, -3.04); force (0.19, 0.23, -1.81)
H32: at (0.27, 0.43, -2.13); force (-3.34, 3.09, -2.84)

# N/C=C/C=N\c1ccc([N+](=O)[O-])cc1

Energy above the relaxed shape: 7.17 eV

N1: at (4.15, 0.31, -1.10); force (1.80, -7.89, -8.40)
C2: at (3.03, -0.36, -1.89); force (-0.08, 5.79, 8.27)
C3: at (1.80, -0.10, -1.36); force (-1.85, -3.71, -3.01)
C4: at (0.58, -0.82, -2.16); force (7.13, 2.44, -1.26)
N5: at (-0.58, -0.82, -1.81); force (-0.04, -2.97, -8.89)
C6: at (-0.95, -0.59, -0.70); force (-5.02, 3.12, 14.49)
C7: at (-0.79, -1.36, 0.52); force (-0.46, 3.19, -1.76)
C8: at (-1.28, -0.77, 1.75); force (5.37, -13.04, 0.66)
C9: at (-1.92, 0.27, 1.79); force (-5.63, 9.26, 2.01)
N10: at (-2.56, 0.65, 3.11); force (-0.07, 3.16, -1.27)
O11: at (-3.12, 1.77, 3.16); force (0.03, -0.35, -0.99)
O12: at (-2.45, 0.00, 4.09); force (0.59, -2.51, 1.41)
C13: at (-2.10, 1.16, 0.64); force (-6.59, 6.01, 14.24)
C14: at (-1.69, 0.68, -0.36); force (3.78, -2.75, -16.91)
H15: at (3.93, 0.96, -0.53); force (-2.48, 5.78, 5.03)
H16: at (4.94, 0.56, -1.71); force (-0.83, -0.26, 0.78)
H17: at (3.15, -0.60, -2.82); force (1.19, -1.93, -4.67)
H18: at (1.57, 0.36, -0.44); force (0.09, 0.36, 0.82)
H19: at (0.95, -1.07, -3.18); force (-0.75, -0.26, 0.61)
H20: at (-0.26, -2.27, 0.54); force (0.55, -1.21, -0.03)
H21: at (-1.20, -1.63, 2.63); force (-0.34, 3.06, -1.93)
H22: at (-2.82, 2.21, 0.94); force (2.50, -3.34, -1.36)
H23: at (-1.97, 1.37, -1.36); force (1.12, -1.96, 2.15)